Conformers (computed, isolated molecules, atoms numbered as in the SMILES, hydrogens last, from a machine-learned potential, ±0.1 kcal/mol):

COC(=O)O[C@H](c1ccccn1)c1cc2c(nn1)CN2

conformer	shape	relative energy (kcal/mol)
1	C1-O2-C3-O4 0°; O2-C3-O5-C6 177°; C3-O5-C6-C7 -72°; O5-C6-C7-C8 127°; O5-C6-C13-C14 39°	0.00
2	C1-O2-C3-O4 -1°; O2-C3-O5-C6 -177°; C3-O5-C6-C7 -175°; O5-C6-C7-C8 -37°; O5-C6-C13-C14 -141°	0.54
3	C1-O2-C3-O4 1°; O2-C3-O5-C6 -177°; C3-O5-C6-C7 -161°; O5-C6-C7-C8 121°; O5-C6-C13-C14 29°	1.30
4	C1-O2-C3-O4 -1°; O2-C3-O5-C6 176°; C3-O5-C6-C7 -83°; O5-C6-C7-C8 -18°; O5-C6-C13-C14 -105°	2.30
5	C1-O2-C3-O4 1°; O2-C3-O5-C6 180°; C3-O5-C6-C7 -154°; O5-C6-C7-C8 -100°; O5-C6-C13-C14 15°	2.32

C=C[C@]1([N+](=O)[O-])CNc2nsnc21

conformer	shape	relative energy (kcal/mol)
1	C1-C2-C3-N4 -119°; C2-C3-N4-O5 116°	0.00
2	C1-C2-C3-N4 101°; C2-C3-N4-O5 -82°	1.33
3	C1-C2-C3-N4 -121°; C2-C3-N4-O5 125°	1.49
4	C1-C2-C3-N4 134°; C2-C3-N4-O5 -114°	2.10
5	C1-C2-C3-N4 -4°; C2-C3-N4-O5 86°	2.63

CSCC(=C=O)C1CCC1

conformer	shape	relative energy (kcal/mol)
1	C1-S2-C3-C4 65°; S2-C3-C4-C5 -113°; C3-C4-C7-C8 69°	0.00
2	C1-S2-C3-C4 65°; S2-C3-C4-C5 -112°; C3-C4-C7-C8 173°	0.31
3	C1-S2-C3-C4 65°; S2-C3-C4-C5 -112°; C3-C4-C7-C8 173°	0.79
4	C1-S2-C3-C4 -168°; S2-C3-C4-C5 -110°; C3-C4-C7-C8 67°	1.68

O=C(Cc1ccccc1)[C@H]1CCCc2ccnnc21

conformer	shape	relative energy (kcal/mol)
1	O1-C2-C3-C4 -100°; C2-C3-C4-C5 49°; O1-C2-C10-C11 27°	0.00
2	O1-C2-C3-C4 109°; C2-C3-C4-C5 -73°; O1-C2-C10-C11 -12°	1.55
3	O1-C2-C3-C4 -87°; C2-C3-C4-C5 -121°; O1-C2-C10-C11 7°	1.58
4	O1-C2-C3-C4 116°; C2-C3-C4-C5 -65°; O1-C2-C10-C11 -42°	2.35
5	O1-C2-C3-C4 139°; C2-C3-C4-C5 -75°; O1-C2-C10-C11 -31°	2.63

CC(=O)[C@H]1CCC[C@@H](CN)C1

conformer	shape	relative energy (kcal/mol)
1	C1-C2-C4-C5 171°; C7-C8-C9-N10 -174°; C8-C9-N10-H25 70°; C2 on C4 equatorial; C9 on C8 equatorial	0.00
2	C1-C2-C4-C5 83°; C7-C8-C9-N10 -176°; C8-C9-N10-H25 169°; C2 on C4 equatorial; C9 on C8 equatorial	0.04
3	C1-C2-C4-C5 65°; C7-C8-C9-N10 -63°; C8-C9-N10-H25 -70°; C2 on C4 equatorial; C9 on C8 equatorial	0.31
4	C1-C2-C4-C5 68°; C7-C8-C9-N10 -175°; C8-C9-N10-H25 56°; C2 on C4 equatorial; C9 on C8 equatorial	0.35
5	C1-C2-C4-C5 154°; C7-C8-C9-N10 -174°; C8-C9-N10-H25 -63°; C2 on C4 equatorial; C9 on C8 equatorial	0.36

O=C(O)CCCO[N+](=O)[O-]

conformer	shape	relative energy (kcal/mol)
1	O1-C2-O3-H11 0°; O1-C2-C4-C5 -3°; C2-C4-C5-C6 -69°; C4-C5-C6-O7 -57°; C5-C6-O7-N8 -78°	0.00
2	O1-C2-O3-H11 0°; O1-C2-C4-C5 -4°; C2-C4-C5-C6 -69°; C4-C5-C6-O7 -63°; C5-C6-O7-N8 179°	0.08
3	O1-C2-O3-H11 0°; O1-C2-C4-C5 -1°; C2-C4-C5-C6 177°; C4-C5-C6-O7 63°; C5-C6-O7-N8 -179°	0.71
4	O1-C2-O3-H11 0°; O1-C2-C4-C5 5°; C2-C4-C5-C6 67°; C4-C5-C6-O7 178°; C5-C6-O7-N8 -79°	0.81
5	O1-C2-O3-H11 0°; O1-C2-C4-C5 4°; C2-C4-C5-C6 71°; C4-C5-C6-O7 178°; C5-C6-O7-N8 -180°	0.95